Computed geometry and vibrations (isolated molecules, Å, at the energy minimum):

CSC(=N)CC1CC1, C6H11NS:

19
C6H11NS
C -1.402 -1.424 1.329
H -2.138 -3.135 0.116
C -1.063 -1.205 -0.122
H 0.563 -1.049 -1.514
H -1.064 1.092 0.566
C -1.248 -2.599 0.404
N -0.252 1.582 0.195
H -2.395 -1.174 1.667
H 1.971 3.174 0.363
C 1.978 3.031 -0.713
C 0.320 -0.749 -0.492
S 2.030 1.279 -1.105
C 0.524 0.748 -0.370
H 1.088 3.481 -1.141
H -0.617 -1.247 2.050
H 1.054 -1.240 0.153
H -0.364 -3.209 0.511
H -1.858 -0.823 -0.747
H 2.873 3.467 -1.148

Frequencies (harmonic, cm-1): 44, 78, 112, 147, 152, 244, 273, 366, 392, 491, 513, 733, 764, 782, 811, 846, 851, 920, 954, 966, 983, 1006, 1032, 1054, 1081, 1142, 1157, 1205, 1226, 1271, 1280, 1354, 1368, 1429, 1463, 1468, 1477, 1479, 1519, 1656, 3030, 3062, 3071, 3143, 3150, 3161, 3162, 3166, 3230, 3244, 3460
Zero-point energy: 101.5 kcal/mol
Entropy at 298.15 K (vibrations below 60 cm^-1 counted as 60): 400.5 J/(mol K)
Rotational constants (GHz): 5.059, 0.799, 0.722

C=C([SiH3])/C=C\C(F)(F)F, C5H7F3Si:

16
C5H7F3Si
C -0.228 1.844 -1.239
C 1.290 -1.066 -0.513
F -0.840 2.997 -1.538
C 0.006 1.757 0.236
F 0.917 1.822 -1.942
H 0.333 0.722 1.991
C 0.236 0.629 0.914
Si -0.865 -2.027 0.988
H 1.376 -2.073 -0.896
H -0.806 -2.095 2.462
H -2.243 -1.672 0.598
H 2.008 -0.337 -0.869
C 0.337 -0.739 0.372
H -0.492 -3.329 0.405
H -0.035 2.708 0.745
F -0.994 0.858 -1.713

Frequencies (harmonic, cm-1): 28, 44, 114, 136, 148, 240, 263, 350, 359, 482, 499, 545, 576, 646, 658, 677, 736, 780, 808, 871, 940, 952, 971, 974, 975, 996, 1168, 1178, 1203, 1238, 1307, 1436, 1464, 1643, 1699, 2247, 2259, 2267, 3134, 3144, 3210, 3225
Zero-point energy: 66.6 kcal/mol
Entropy at 298.15 K (vibrations below 60 cm^-1 counted as 60): 415.8 J/(mol K)
Rotational constants (GHz): 2.712, 0.755, 0.727

N[C@@H]1CCC[C@@H]1CCO, C7H15NO:

24
C7H15NO
H 2.352 0.824 0.758
H 0.163 1.609 -1.783
H -2.441 -1.579 -0.360
H 0.963 1.830 0.407
H -2.173 -0.616 1.829
C 0.607 -0.298 0.266
H -0.297 -0.702 -1.677
H 1.218 -1.186 0.081
O 1.037 1.712 -2.194
H -2.172 0.750 -1.275
C -0.604 -0.424 -0.669
H 2.356 0.191 -1.738
H -0.944 -2.491 -0.207
C -1.415 -1.530 0.007
N -1.299 0.864 -0.776
H -0.203 0.577 2.079
H -1.534 1.224 0.142
C -1.320 -1.215 1.509
C 1.494 0.929 0.089
H -1.333 -2.122 2.110
H 0.687 -0.899 2.366
C -0.005 -0.418 1.675
H 2.858 1.824 -1.309
C 2.003 1.146 -1.329

Frequencies (harmonic, cm-1): 61, 69, 147, 190, 208, 238, 309, 348, 394, 485, 532, 616, 650, 682, 788, 818, 846, 874, 910, 920, 942, 968, 1010, 1035, 1049, 1076, 1092, 1129, 1136, 1187, 1193, 1222, 1252, 1270, 1277, 1301, 1311, 1330, 1337, 1356, 1379, 1385, 1405, 1429, 1480, 1491, 1499, 1501, 1523, 1532, 1654, 2980, 3021, 3024, 3040, 3042, 3057, 3061, 3070, 3075, 3089, 3095, 3115, 3492, 3577, 3594
Zero-point energy: 138.9 kcal/mol
Entropy at 298.15 K (vibrations below 60 cm^-1 counted as 60): 397.8 J/(mol K)
Rotational constants (GHz): 2.918, 1.141, 0.952